## Calculated tautomers (isolated molecules, 298.15 K, from a machine-learned potential, ±0.016 eV)

tautomer A: tautomer B; ΔH (A to B) (eV); ΔG (A to B) (eV)
CC(=O)C=CNCF: CC(=O)CC=NCF; 0.144; 0.135
CC(O)=CC=NCF: CC(=O)CC=NCF; 0.064; 0.008
C=C(O)C=CNCF: CC(=O)CC=NCF; -0.403; -0.448
C=C(O)CC=NCF: CC(=O)CC=NCF; -0.451; -0.506